## Reaction thermochemistry (calculated, isolated molecules, 298.15 K, ±0.9 kcal/mol)

reaction,type,heat of reaction (kcal/mol)
CC(C)(C)c1ccnc([N+](=O)[O-])c1 + nitric acid (O[N+](=O)[O-]) ⇌ CC(C)(C)c1ccnc([N+](=O)[O-])c1[N+](=O)[O-] + water (O),nitration of the aromatic ring with nitric acid,-15.0
CC(C)(C)c1ccnc([N+](=O)[O-])c1 + 3 hydrogen ([H][H]) ⇌ CC(C)(C)c1ccnc(N)c1 + 2 water (O),reduction of the nitro group with hydrogen,-116.6
CC(C)(C)c1ccnc([N+](=O)[O-])c1 + chlorine (ClCl) ⇌ CC(C)(C)c1ccnc([N+](=O)[O-])c1Cl + hydrogen chloride (Cl),chlorination of the aromatic ring,-20.1
CC(C)(C)c1ccnc([N+](=O)[O-])c1 + methane (C) ⇌ ethane (CC) + CC(C)c1ccnc([N+](=O)[O-])c1,exchange of groups with methane,4.1
CN(C)c1cccc(C(F)(F)F)c1C(F)(F)F + chlorine (ClCl) ⇌ CN(C)c1ccc(Cl)c(C(F)(F)F)c1C(F)(F)F + hydrogen chloride (Cl),chlorination of the aromatic ring,-21.8
CN(C)c1cccc(C(F)(F)F)c1C(F)(F)F + methane (C) ⇌ Cc1c(N(C)C)cccc1C(F)(F)F + fluoroform (FC(F)F),exchange of groups with methane,-5.3
CN(C)c1cccc(C(F)(F)F)c1C(F)(F)F + nitric acid (O[N+](=O)[O-]) ⇌ CN(C)c1ccc([N+](=O)[O-])c(C(F)(F)F)c1C(F)(F)F + water (O),nitration of the aromatic ring with nitric acid,-19.8
CN(C)c1cccc(C(F)(F)F)c1C(F)(F)F + methane (C) ⇌ Cc1cccc(N(C)C)c1C(F)(F)F + fluoroform (FC(F)F),exchange of groups with methane,0.0